Calculated bonds broken and formed (gas phase, 298.15 K, bond dissociation enthalpies in kJ/mol, ±2 kJ/mol)

C=C(C)C(C)N=[N+]=[N-] + ClCl → C=C(C)C(Cl)N=[N+]=[N-] + CCl; broken C-C in C=C(C)C(C)N=[N+]=[N-] 302, Cl-Cl in ClCl 242; formed C-Cl in C=C(C)C(Cl)N=[N+]=[N-] 275, C-Cl in CCl 350; ΔH 544 - 625 = -81 kJ/mol

CCCCC(C)N + BrBr → CBr + CCCCC(N)Br; broken C-C in CCCCC(C)N 347, Br-Br in BrBr 192; formed C-Br in CBr 294, C-Br in CCCCC(N)Br 292; ΔH 539 - 586 = -47 kJ/mol